Calculated isomers (gas phase, 298.15 K, ±1.4 kJ/mol)

C4H4N4OS

isomer	enthalpy above the lowest of these (kJ/mol)
NC(=O)c1cnnc(S)n1	0
C=C(/C=N/O)c1nnns1	267

C12H14O2

isomer	enthalpy above the lowest of these (kJ/mol)
CCC/C=C/c1cccc(C(=O)O)c1	0
CCC/C=C\c1cccc(C(=O)O)c1	7

C8H12O5S

isomer	enthalpy above the lowest of these (kJ/mol)
CC(=O)OCC(=O)/C=C\CS(C)(=O)=O	0
CC(=O)OCC(=O)/C=C/CS(C)(=O)=O	5

C7H14OSi

isomer	enthalpy above the lowest of these (kJ/mol)
O=C[C@@H]1CC[C@@H]([SiH3])CC1	0
OCC/C=C\[C@H]1C[C@@H]1[SiH3]	141